Calculated vibrations of CC(=O)CC/C(=N/O)c1ccco1, C9H11NO3 (isolated molecules, harmonic)

Frequencies (harmonic, cm-1): 31, 44, 54, 76, 149, 163, 171, 235, 250, 296, 320, 354, 405, 435, 481, 549, 588, 606, 608, 659, 696, 761, 771, 843, 857, 895, 901, 918, 953, 989, 999, 1039, 1046, 1076, 1103, 1130, 1192, 1197, 1224, 1248, 1263, 1293, 1378, 1385, 1399, 1412, 1424, 1461, 1469, 1474, 1486, 1527, 1613, 1685, 1780, 3037, 3042, 3062, 3099, 3110, 3113, 3163, 3264, 3290, 3312, 3844
Zero-point energy: 119.6 kcal/mol
Entropy at 298.15 K (vibrations below 60 cm^-1 counted as 60): 471.2 J/(mol K)
Rotational constants (GHz): 1.711, 0.452, 0.393